# Electron affinities of radicals (calculated, isolated molecules, 298.15 K, ±2 kJ/mol)

{"radical": "[CH2]C(=O)C1CCC(C(C)C)C1", "anion": "[CH2-]C(=O)C1CCC(C(C)C)C1", "electron_affinity_kj_per_mol": 186}
{"radical": "CC(=O)[C]1CCC(C(C)C)C1", "anion": "CC(=O)[C-]1CCC(C(C)C)C1", "electron_affinity_kj_per_mol": 139}
{"radical": "[CH2]C(=O)C1CCC(F)C1", "anion": "[CH2-]C(=O)C1CCC(F)C1", "electron_affinity_kj_per_mol": 200}
{"radical": "CC(=O)[C]1CCC(F)C1", "anion": "CC(=O)[C-]1CCC(F)C1", "electron_affinity_kj_per_mol": 153}
{"radical": "[CH2]C(=O)C1CCC(N)C1", "anion": "[CH2-]C(=O)C1CCC(N)C1", "electron_affinity_kj_per_mol": 207}
{"radical": "CC(=O)[C]1CCC(N)C1", "anion": "CC(=O)[C-]1CCC(N)C1", "electron_affinity_kj_per_mol": 144}
{"radical": "CC(=O)C1CCC([NH])C1", "anion": "CC(=O)C1CCC([NH-])C1", "electron_affinity_kj_per_mol": 104}
{"radical": "[CH2]C(=O)NC1CCC(C(F)(F)F)C1", "anion": "[CH2-]C(=O)NC1CCC(C(F)(F)F)C1", "electron_affinity_kj_per_mol": 175}
{"radical": "CC(=O)[N]C1CCC(C(F)(F)F)C1", "anion": "CC(=O)[N-]C1CCC(C(F)(F)F)C1", "electron_affinity_kj_per_mol": 290}
{"radical": "[CH2]C(=O)NC1CCC(C=O)C1", "anion": "[CH2-]C(=O)NC1CCC(C=O)C1", "electron_affinity_kj_per_mol": 169}
{"radical": "CC(=O)[N]C1CCC(C=O)C1", "anion": "CC(=O)[N-]C1CCC(C=O)C1", "electron_affinity_kj_per_mol": 288}
{"radical": "CC(=O)NC1CC[C](C=O)C1", "anion": "CC(=O)NC1CC[C-](C=O)C1", "electron_affinity_kj_per_mol": 190}
{"radical": "[CH2]C(=O)NC1CCC(F)C1", "anion": "[CH2-]C(=O)NC1CCC(F)C1", "electron_affinity_kj_per_mol": 160}
{"radical": "CC(=O)[N]C1CCC(F)C1", "anion": "CC(=O)[N-]C1CCC(F)C1", "electron_affinity_kj_per_mol": 276}
{"radical": "[CH2]C(=O)NC1CCC(N)C1", "anion": "[CH2-]C(=O)NC1CCC(N)C1", "electron_affinity_kj_per_mol": 158}
{"radical": "CC(=O)[N]C1CCC(N)C1", "anion": "CC(=O)[N-]C1CCC(N)C1", "electron_affinity_kj_per_mol": 263}
{"radical": "[CH2]C(=O)NC1CCC(NC(C)=O)C1", "anion": "[CH2-]C(=O)NC1CCC(NC(C)=O)C1", "electron_affinity_kj_per_mol": 207}
{"radical": "CC(=O)[N]C1CCC(NC(C)=O)C1", "anion": "CC(=O)[N-]C1CCC(NC(C)=O)C1", "electron_affinity_kj_per_mol": 317}
{"radical": "[CH2]C(=O)OC1CCC(C(C)=O)C1", "anion": "[CH2-]C(=O)OC1CCC(C(C)=O)C1", "electron_affinity_kj_per_mol": 198}
{"radical": "CC(=O)OC1CC[C](C(C)=O)C1", "anion": "CC(=O)OC1CC[C-](C(C)=O)C1", "electron_affinity_kj_per_mol": 154}
{"radical": "[CH2]C(=O)C1CCC(OC(C)=O)C1", "anion": "[CH2-]C(=O)C1CCC(OC(C)=O)C1", "electron_affinity_kj_per_mol": 203}
{"radical": "[CH2]C(=O)OC1CCC(C(N)=O)C1", "anion": "[CH2-]C(=O)OC1CCC(C(N)=O)C1", "electron_affinity_kj_per_mol": 221}
{"radical": "CC(=O)OC1CC[C](C(N)=O)C1", "anion": "CC(=O)OC1CC[C-](C(N)=O)C1", "electron_affinity_kj_per_mol": 141}
{"radical": "CC(=O)OC1CCC(C([NH])=O)C1", "anion": "CC(=O)OC1CCC(C([NH-])=O)C1", "electron_affinity_kj_per_mol": 293}